Electron affinities of radicals (computed, gas phase, 298.15 K, ±0.5 kcal/mol)

| radical | anion | electron affinity (kcal/mol) |
| --- | --- | --- |
| [C]#CCc1cccnc1 | [C-]#CCc1cccnc1 | 75.5 |